**Calculated electron affinities of radicals (gas phase, 298.15 K, ±0.5 kcal/mol)**

radical: anion | electron affinity (kcal/mol)
- C=CC[N]C=CC: C=CC[N-]C=CC | 27.5
- C=CC[N]C=CC(=C)C: C=CC[N-]C=CC(=C)C | 35.3
- C=CC(O)[N]C=CC1CC1: C=CC(O)[N-]C=CC1CC1 | 35.5
- C=CC([N]C=Cc1ccc(OC)cc1)C(C)C: C=CC([N-]C=Cc1ccc(OC)cc1)C(C)C | 35.7
- C=CC[N]C=CC#CC: C=CC[N-]C=CC#CC | 36.8
- C=CC[N]C=CBr: C=CC[N-]C=CBr | 40.4
- C=CC=C[N]C(C=C)CO: C=CC=C[N-]C(C=C)CO | 41.2
- C=CC(S)[N]C=Cc1ccco1: C=CC(S)[N-]C=Cc1ccco1 | 42.1
- C=CC=C[N]C(C=C)OC(C)=O: C=CC=C[N-]C(C=C)OC(C)=O | 44.8
- C=CC([SiH3])[N]C=C[Si](C)(C)C: C=CC([SiH3])[N-]C=C[Si](C)(C)C | 45.0
- C=CC[N]C=CB(O)O: C=CC[N-]C=CB(O)O | 47.0
- [CH2]C(=O)OC(C=C)NC=CC=C: C=CC=CNC(C=C)OC([CH2-])=O | 50.2
- C=CC([O])NC=CC1CC1: C=CC([O-])NC=CC1CC1 | 58.3
- C=CC=CNC(C=C)C[O]: C=CC=CNC(C=C)C[O-] | 61.2
- C=CC([S])NC=Cc1ccco1: C=CC([S-])NC=Cc1ccco1 | 61.5
- C=CC([S])NC=CCO: C=CC([S-])NC=CCO | 62.4
- C=CCNC=CB([O])O: C=CCNC=CB([O-])O | 73.5